Computed positions (Å), relaxed molecules. Atoms in no particular order

22
C6H12O2SSi
C 1.022 0.401 -0.915
H 3.376 -3.090 1.048
O 2.167 -3.000 -1.548
C 2.523 -2.419 0.980
C -1.290 0.814 -0.565
H 0.251 1.663 1.574
Si -2.505 2.089 -1.276
H -2.190 3.405 -0.696
C -0.658 1.143 1.842
H 2.639 -1.581 1.663
H -2.382 2.122 -2.743
H 1.603 -2.965 1.179
H -3.867 1.675 -0.892
H -0.877 1.017 2.892
H 0.114 -1.390 -0.150
C 0.988 -0.878 -0.528
H -1.464 -0.147 -1.062
H -2.388 0.146 1.202
O 0.014 1.294 -0.921
H 1.937 0.849 -1.281
S 2.467 -1.815 -0.711
C -1.480 0.663 0.911

Bonds of each atom but hydrogen, with their lengths:
C1: C16 1.337, O19 1.347, H20 1.083
O3: S21 1.481
C4: H2 1.087, H10 1.087, H12 1.088, S21 1.797
C5: Si7 1.899, H17 1.096, O19 1.434, C22 1.496
Si7: C5 1.899, H8 1.472, H11 1.473, H13 1.474
C9: H6 1.081, H14 1.080, C22 1.331
C16: C1 1.337, H15 1.081, S21 1.760
O19: C1 1.347, C5 1.434
S21: O3 1.481, C4 1.797, C16 1.760
C22: C5 1.496, C9 1.331, H18 1.085

Double bonds: C1=C16, O3=S21, C9=C22

C5 [C@@H]: H17, Si7, O19 clockwise seen from C22
C1=C16 E: O19 and S21 on opposite sides

SMILES: C=C[C@@H]([SiH3])O/C=C/[S@@](C)=O

Atoms in the order of the SMILES: C9, C22, C5, Si7, O19, C1, C16, S21, C4, O3


26
C9H14O2S
C -0.980 -0.774 3.668
C -0.451 -0.418 -0.515
C -1.168 -1.930 1.376
O -0.898 0.625 -1.358
H 4.206 2.752 -3.348
H -0.117 -1.268 -1.123
C 1.287 0.733 -2.373
H -0.407 1.912 -2.823
O 0.921 -1.273 2.317
H -0.275 -0.248 4.303
C 3.499 2.303 -2.654
H -3.553 -0.687 1.029
C 0.016 1.124 -2.218
H -1.439 -1.593 4.225
C -0.281 -1.329 2.457
H 3.037 3.078 -2.051
S 2.256 1.449 -3.648
H 0.408 -0.087 0.075
H 4.027 1.597 -2.017
C -2.783 -0.331 0.358
H -1.783 -0.106 3.355
H -3.035 0.449 -0.344
C -1.560 -0.856 0.392
H -0.598 -2.716 0.880
H -2.065 -2.359 1.820
H 1.734 -0.052 -1.780

Bonds of each atom but hydrogen, with their lengths:
C1: H10 1.085, H14 1.092, C15 1.504, H21 1.090
C2: O4 1.414, H6 1.097, H18 1.093, C23 1.498
C3: C15 1.522, C23 1.508, H24 1.090, H25 1.089
O4: C2 1.414, C13 1.351
C7: C13 1.339, S17 1.754, H26 1.081
O9: C15 1.211
C11: H5 1.088, H16 1.085, S17 1.806, H19 1.088
C13: O4 1.351, C7 1.339, H8 1.080
C15: C1 1.504, C3 1.522, O9 1.211
S17: C7 1.754, C11 1.806
C20: H12 1.082, H22 1.079, C23 1.331
C23: C2 1.498, C3 1.508, C20 1.331

Double bonds: C7=C13, O9=C15, C20=C23

C13=C7 E: O4 and S17 on opposite sides

SMILES: C=C(CO/C=C/SC)CC(C)=O

Atoms in the order of the SMILES: C20, C23, C2, O4, C13, C7, S17, C11, C3, C15, C1, O9